Computed conformers of C=COC(=O)N(CN)c1nnno1 (gas phase, atoms numbered as in the SMILES, hydrogens last, from a machine-learned potential, ±0.1 kcal/mol)

conformer,shape,ΔE (kcal/mol)
1,C1-C2-O3-C4 -179°; C2-O3-C4-O5 0°; O3-C4-N6-C7 177°; C4-N6-C7-N8 -88°; N6-C7-N8-H19 62°,0.00
2,C1-C2-O3-C4 -178°; C2-O3-C4-O5 1°; O3-C4-N6-C7 -3°; C4-N6-C7-N8 -87°; N6-C7-N8-H19 61°,0.80
3,C1-C2-O3-C4 -180°; C2-O3-C4-O5 -1°; O3-C4-N6-C7 170°; C4-N6-C7-N8 -91°; N6-C7-N8-H19 -94°,1.85
4,C1-C2-O3-C4 178°; C2-O3-C4-O5 1°; O3-C4-N6-C7 -179°; C4-N6-C7-N8 -83°; N6-C7-N8-H19 62°,2.21
5,C1-C2-O3-C4 -5°; C2-O3-C4-O5 -1°; O3-C4-N6-C7 176°; C4-N6-C7-N8 -86°; N6-C7-N8-H19 62°,3.01